**Computed tautomeric equilibria (isolated molecules, 298.15 K, ±0.02 eV)**

tautomer A: tautomer B; ΔH (A to B) (eV); ΔG (A to B) (eV)
CC(=O)Nc1cc(C=O)ccn1: CC(O)=Nc1cc(C=O)ccn1; 0.274; 0.317
CC(=O)Nc1cc(C=O)ccn1: CC(=O)N=c1cc(C=O)cc[nH]1; 0.357; 0.383
CC(=O)Nc1cc(C=O)ccn1: C=C(O)N=c1cc(C=O)cc[nH]1; 1.437; 1.479
CC(=O)Nc1cc(C=O)ccn1: C=C(O)Nc1cc(C=O)ccn1; 0.958; 0.997